## Bond strengths (calculated, isolated molecules, 298.15 K, from a machine-learned potential, ±2 kJ/mol)

### CC(=O)c1cocc1Br

bond: radicals formed; bond dissociation enthalpy (kJ/mol)
C-Br: CC(=O)c1[c]coc1 + [Br] (bromine atom); 356
C-C: [CH3] (methyl radical) + O=[C]c1cocc1Br; 356
C-H: [CH2]C(=O)c1cocc1Br + [H] (hydrogen atom); 403
C-C: C[C]=O (acetyl radical) + Brc1[c]coc1; 439
C-H: CC(=O)c1[c]occ1Br + [H] (hydrogen atom); 501
C-H: CC(=O)c1co[c]c1Br + [H] (hydrogen atom); 509

### CC(=O)c1cocc1C

C-C: [CH3] (methyl radical) + Cc1cocc1[C]=O; 355
C-H: [CH2]c1cocc1C(C)=O + [H] (hydrogen atom); 382
C-H: [CH2]C(=O)c1cocc1C + [H] (hydrogen atom); 405
C-C: C[C]=O (acetyl radical) + Cc1[c]coc1; 443
C-C: CC(=O)c1[c]coc1 + [CH3] (methyl radical); 468
C-H: CC(=O)c1[c]occ1C + [H] (hydrogen atom); 497
C-H: CC(=O)c1co[c]c1C + [H] (hydrogen atom); 504

### CC(=O)c1cocc1C(C)(C)C

C-C: C[C](C)c1cocc1C(C)=O + [CH3] (methyl radical); 334
C-C: [CH3] (methyl radical) + CC(C)(C)c1cocc1[C]=O; 350
C-H: [CH2]C(=O)c1cocc1C(C)(C)C + [H] (hydrogen atom); 406
C-H: [CH2]C(C)(C)c1cocc1C(C)=O + [H] (hydrogen atom); 428
C-C: C[C]=O (acetyl radical) + CC(C)(C)c1[c]coc1; 435
C-C: CC(=O)c1[c]coc1 + C[C](C)C (tert-butyl radical); 446
C-H: CC(=O)c1[c]occ1C(C)(C)C + [H] (hydrogen atom); 495
C-H: CC(=O)c1co[c]c1C(C)(C)C + [H] (hydrogen atom); 501

### CC(=O)c1cocc1C(C)C

C-C: C[CH]c1cocc1C(C)=O + [CH3] (methyl radical); 326
C-C: [CH3] (methyl radical) + CC(C)c1cocc1[C]=O; 354
C-H: C[C](C)c1cocc1C(C)=O + [H] (hydrogen atom); 381
C-H: [CH2]C(=O)c1cocc1C(C)C + [H] (hydrogen atom); 405
C-H: [CH2]C(C)c1cocc1C(C)=O + [H] (hydrogen atom); 426
C-C: C[C]=O (acetyl radical) + CC(C)c1[c]coc1; 442
C-C: CC(=O)c1[c]coc1 + C[CH]C (isopropyl radical); 458
C-H: CC(=O)c1[c]occ1C(C)C + [H] (hydrogen atom); 497
C-H: CC(=O)c1co[c]c1C(C)C + [H] (hydrogen atom); 502

### CC(=O)c1cocc1C(F)(F)F

C-C: [CH3] (methyl radical) + O=[C]c1cocc1C(F)(F)F; 357
C-H: [CH2]C(=O)c1cocc1C(F)(F)F + [H] (hydrogen atom); 403
C-C: C[C]=O (acetyl radical) + FC(F)(F)c1[c]coc1; 436
C-C: CC(=O)c1[c]coc1 + F[C](F)F; 482
C-H: CC(=O)c1[c]occ1C(F)(F)F + [H] (hydrogen atom); 503
C-H: CC(=O)c1co[c]c1C(F)(F)F + [H] (hydrogen atom); 508
C-F: CC(=O)c1cocc1[C](F)F + [F] (fluorine atom); 510

### CC(=O)c1cocc1C1CC1

C-C: [CH3] (methyl radical) + O=[C]c1cocc1C1CC1; 354
C-H: [CH2]C(=O)c1cocc1C1CC1 + [H] (hydrogen atom); 406
C-H: CC(=O)c1cocc1[C]1CC1 + [H] (hydrogen atom); 417
C-C: C[C]=O (acetyl radical) + [c]1cocc1C1CC1; 440
C-H: CC(=O)c1cocc1C1[CH]C1 + [H] (hydrogen atom); 455
C-H: CC(=O)c1[c]occ1C1CC1 + [H] (hydrogen atom); 497
C-C: CC(=O)c1[c]coc1 + [CH]1CC1; 502
C-H: CC(=O)c1co[c]c1C1CC1 + [H] (hydrogen atom); 503